Vibrations of C[P@@](C1CCCCC1)[C@H](Nc1ccccc1)S(C)(=O)=O, C15H24NO2PS, calculated (gas phase, harmonic):

Vibrational wavenumbers, cm⁻¹: 15, 26, 36, 47, 59, 71, 103, 119, 159, 169, 191, 203, 212, 213, 226, 230, 247, 260, 308, 324, 344, 358, 381, 414, 430, 439, 457, 487, 503, 524, 539, 565, 626, 632, 696, 705, 729, 740, 757, 769, 798, 824, 836, 839, 852, 862, 893, 898, 907, 913, 922, 940, 971, 975, 978, 996, 1013, 1032, 1048, 1055, 1068, 1095, 1097, 1118, 1136, 1140, 1164, 1172, 1175, 1199, 1203, 1229, 1258, 1288, 1293, 1300, 1306, 1328, 1334, 1339, 1350, 1357, 1361, 1368, 1378, 1382, 1389, 1396, 1456, 1460, 1464, 1470, 1477, 1481, 1489, 1491, 1496, 1508, 1533, 1545, 1641, 1653, 3002, 3010, 3016, 3023, 3025, 3040, 3056, 3060, 3069, 3074, 3075, 3075, 3082, 3103, 3126, 3137, 3162, 3168, 3174, 3180, 3191, 3197, 3212, 3563
Zero-point energy: 981 kJ/mol
Entropy at 298.15 K (vibrations below 60 cm^-1 counted as 60): 626.5 J/(mol K)
Rotational constants (GHz): 0.537, 0.160, 0.152